# Computed geometry (gas phase, Å, at the energy minimum)

## C=CCC(=O)/C=C/[C@H](N)O, C7H11NO2

21
C=CCC(=O)/C=C/[C@H](N)O
H -3.103 1.282 -0.611
H -0.529 -0.752 -2.005
N -2.581 2.130 -0.787
O 1.015 -2.281 -0.701
H 1.012 -1.543 3.626
H -0.167 1.380 0.179
C 1.248 -0.665 1.044
H 1.868 0.211 0.826
H -1.008 1.153 -3.353
C -1.415 1.824 -1.561
C -0.516 0.936 -0.745
H -3.180 2.759 -1.304
H 0.413 -0.307 1.650
H 2.826 -2.187 1.242
H -0.891 2.766 -1.750
C -0.166 -0.306 -1.088
O -1.790 1.240 -2.802
C 1.806 -2.013 3.061
H 2.403 -2.756 3.568
C 2.037 -1.691 1.791
C 0.719 -1.180 -0.282

Rotational constants (GHz): 2.987, 0.529, 0.468

## CCCC#CBr, C5H7Br

13
CCCC#CBr
H -0.731 -1.630 1.157
C 0.377 1.476 0.204
C 0.034 -1.541 0.385
H -1.213 1.324 -1.139
H -1.554 0.726 0.474
H 0.303 -0.616 -1.541
H -1.349 -1.100 -1.205
Br 2.816 2.888 1.232
C -0.791 0.759 -0.307
C -0.454 -0.665 -0.758
H 0.275 -2.543 0.035
H 0.926 -1.117 0.845
C 1.361 2.039 0.617

Rotational constants (GHz): 7.464, 0.714, 0.669